# Computed conformers (gas phase, atoms numbered as in the SMILES, hydrogens last, ±0.4 kJ/mol)

## C#C[C@H](C[C@H](O)C=C)C(=O)[C@H]1CCC[C@H]1/C=N\c1nnns1

conformer: shape | energy above the lowest (kJ/mol)
1: C2-C3-C4-C5 179°; C3-C4-C5-O6 -48°; C4-C5-O6-H28 167°; C4-C5-C7-C8 -118°; C2-C3-C9-O10 89°; hydrogen bond O6-H···N19 1.98 Å | 0.0
2: C2-C3-C4-C5 -44°; C3-C4-C5-O6 -55°; C4-C5-O6-H28 -30°; C4-C5-C7-C8 124°; C2-C3-C9-O10 125°; hydrogen bond O6-H···O10 2.00 Å | 9.9
3: C2-C3-C4-C5 84°; C3-C4-C5-O6 -52°; C4-C5-O6-H28 -58°; C4-C5-C7-C8 -5°; C2-C3-C9-O10 112° | 15.9
4: C2-C3-C4-C5 165°; C3-C4-C5-O6 94°; C4-C5-O6-H28 -48°; C4-C5-C7-C8 -98°; C2-C3-C9-O10 141°; hydrogen bond O6-H···O10 1.89 Å | 17.7
5: C2-C3-C4-C5 63°; C3-C4-C5-O6 -178°; C4-C5-O6-H28 58°; C4-C5-C7-C8 -113°; C2-C3-C9-O10 176° | 20.7

## C#C[C@H](C[C@H](O)C=C)C(=O)[C@@H]1CCC[C@H]1/C=N/c1nnns1

1: C2-C3-C4-C5 179°; C3-C4-C5-O6 67°; C4-C5-O6-H28 -175°; C4-C5-C7-C8 111°; C2-C3-C9-O10 -108°; hydrogen bond O6-H···N19 2.01 Å | 0.0
2: C2-C3-C4-C5 169°; C3-C4-C5-O6 -64°; C4-C5-O6-H28 176°; C4-C5-C7-C8 -124°; C2-C3-C9-O10 -141° | 7.4
3: C2-C3-C4-C5 159°; C3-C4-C5-O6 70°; C4-C5-O6-H28 -62°; C4-C5-C7-C8 130°; C2-C3-C9-O10 -149°; hydrogen bond O6-H···O10 1.98 Å | 8.3
4: C2-C3-C4-C5 -60°; C3-C4-C5-O6 -54°; C4-C5-O6-H28 -61°; C4-C5-C7-C8 -116°; C2-C3-C9-O10 -179° | 17.8
5: C2-C3-C4-C5 172°; C3-C4-C5-O6 59°; C4-C5-O6-H28 -82°; C4-C5-C7-C8 -13°; C2-C3-C9-O10 -125°; hydrogen bond O6-H···O10 2.30 Å | 18.4